# Geometry, calculated (isolated molecules, Å, at the energy minimum)

30
C8H13BN2O4S2
H -2.500 0.879 3.095
H 1.779 -0.165 -4.208
C -2.138 0.637 2.099
C 1.007 1.835 0.889
H -0.866 2.050 -0.883
N 0.113 -2.830 -0.116
S -2.365 2.055 1.001
O 0.580 2.970 1.444
B 1.320 -0.125 -2.330
H -0.141 0.853 2.896
H -1.363 -1.458 0.227
O 1.271 -0.685 -3.584
O 2.166 1.710 0.579
H 1.005 -2.817 -2.036
C -0.637 0.315 2.091
H 2.169 1.285 -1.240
H -0.391 2.944 1.557
N 0.643 -0.837 -1.302
H 1.539 -0.667 0.609
C -0.346 -1.652 0.583
H -2.713 -0.205 1.714
C 0.572 -0.539 0.111
H 1.035 -3.075 0.234
C 0.259 -2.268 -1.468
O 1.974 1.060 -2.158
C -0.040 0.744 0.680
H -0.699 -2.342 -1.984
H -1.690 0.501 -0.712
S -0.344 -1.476 2.373
C -1.198 1.303 -0.164

Structure: O=C(O)[C@]12CSC[C@H]1S[C@@H]1NCN(B(O)O)[C@H]12

30
C8H13BN2O4S2
H 0.348 -3.376 2.280
C -2.166 -0.564 1.986
C -1.473 -0.455 0.644
H -3.158 -0.122 1.966
O 2.517 1.927 -0.197
H 1.212 0.581 2.376
H 1.675 -0.646 -0.562
S -1.088 0.435 3.092
N 0.461 0.975 -1.154
O 1.850 -1.871 1.532
H -1.684 0.544 0.254
N -0.273 -0.479 -2.721
O 1.289 3.122 -1.812
C 0.628 -0.341 -0.564
C 0.035 -0.483 0.854
C 0.653 -1.743 1.457
C -0.466 0.894 -2.270
C 0.256 0.645 1.861
H 2.612 1.101 0.277
B 1.441 1.998 -1.046
H -2.216 -1.585 2.348
H 2.006 3.740 -1.665
H -0.202 1.610 -3.043
O -0.198 -2.671 1.907
C -0.189 -1.263 -1.515
H -1.498 1.079 -1.944
H -1.018 -0.797 -3.327
S -1.809 -1.646 -0.675
H 0.292 -2.219 -1.708
H 0.163 1.610 1.368

Structure: O=C(O)[C@]12CSC[C@@H]1S[C@H]1NCN(B(O)O)[C@H]12

27
C8H11ClFNO3S2
F 0.811 -2.505 -0.582
H -0.596 -1.705 1.752
O -1.870 0.858 0.997
N -1.212 -1.373 1.022
H -0.621 2.884 0.177
C -0.522 0.817 0.585
H -2.056 -2.141 -0.457
O -0.960 -0.078 -2.293
C 1.847 -0.482 -1.171
H 1.457 -1.228 0.813
C -2.178 -0.409 1.570
S 0.580 0.914 2.072
H 0.285 2.196 2.315
C 0.959 -1.187 -0.160
H 1.336 -0.369 -2.124
C -0.312 1.984 -0.354
H -2.096 -0.374 2.656
H 2.708 0.802 0.344
O -2.104 -1.728 -1.342
Cl 3.871 1.241 -1.619
C -1.198 -0.757 -1.332
S 1.375 2.345 -0.936
H -0.954 1.846 -1.218
H -3.197 -0.641 1.270
H 2.701 -1.145 -1.313
C -0.444 -0.623 0.019
C 2.390 0.856 -0.693

Structure: O=C(O)[C@]12NCO[C@]1(S)CS[C@H](Cl)C[C@@H]2F

27
C8H11ClFNO3S2
C -0.806 0.618 -0.847
S -0.809 -2.054 -1.607
O 0.053 1.007 2.665
H -2.239 -0.810 -0.123
H -0.450 3.506 -0.617
H 2.120 -2.318 -0.174
C -0.391 0.230 1.683
H 0.635 1.667 2.239
C 1.438 -0.333 0.036
H 0.351 -0.135 -2.823
N 0.615 1.988 0.384
C -1.706 -0.586 -1.043
O -1.167 -0.667 1.881
H -0.749 -2.443 0.727
C 1.288 -1.826 0.328
C 0.239 0.572 0.305
S -0.027 1.099 -2.460
H 1.431 -1.966 1.401
O -1.558 1.742 -0.461
H -1.096 3.082 0.995
H 1.745 -0.170 -0.996
H -2.421 -0.361 -1.832
C -0.635 2.697 0.088
F 2.493 0.106 0.833
H 1.305 2.184 -0.330
C -0.009 -2.541 -0.056
Cl 0.349 -4.285 -0.196

Structure: O=C(O)[C@]12NCO[C@]1(S)CS[C@@H](Cl)C[C@@H]2F

27
C8H11ClFNO3S2
C 1.859 0.328 0.040
H 3.603 0.619 0.613
H -2.220 -0.683 0.184
F 0.252 2.521 -0.238
H -1.821 -2.389 0.329
H -0.729 2.035 -2.325
C -0.489 1.059 -1.899
S -1.324 -1.622 -1.838
H 0.941 1.565 2.086
C 0.401 0.342 0.522
C -1.590 0.102 -2.306
C -1.465 -1.435 -0.054
C 0.273 -0.269 2.757
H -2.558 0.421 -1.921
H -0.206 -0.055 3.708
C -0.392 1.290 -0.400
H -1.382 1.403 0.045
S 1.059 -2.461 0.454
H 1.281 -0.670 2.914
H 0.460 0.730 -2.311
O 2.724 0.662 1.012
C -0.175 -1.124 0.697
O 2.210 0.077 -1.082
N 0.234 0.875 1.872
O -0.518 -1.209 2.066
Cl -1.734 0.109 -4.082
H 1.307 -2.219 -0.840

Structure: O=C(O)[C@]12NCO[C@@]1(S)CS[C@H](Cl)C[C@@H]2F

37
C13H19NO3S
C -0.742 1.284 0.742
N 3.440 -4.580 0.782
H -1.095 -0.261 -0.686
C -1.404 2.251 -2.123
C 0.613 0.838 -1.382
H -1.627 2.967 -2.915
O -1.803 0.115 2.570
H 0.095 0.524 3.729
O -2.756 2.518 1.369
H 0.654 0.118 -2.201
H 1.643 0.967 -1.034
H 2.537 -5.808 2.228
C 3.024 -3.527 0.004
C 0.111 2.169 -1.939
H -3.007 1.886 2.049
H 1.485 -0.481 0.903
C -2.134 2.721 -0.869
H -0.047 2.124 0.795
H 0.425 2.991 -1.291
O 0.251 0.939 2.871
H -3.178 2.934 -1.101
C 2.459 -4.989 1.529
C -0.850 0.717 2.134
H -1.692 3.664 -0.535
C 1.019 -2.009 -0.538
H 0.137 -2.388 -1.061
H -2.740 0.896 0.094
C 0.595 -0.900 0.427
C 1.728 -3.128 0.153
S 0.980 -4.128 1.340
H 3.723 -3.068 -0.680
C -0.210 0.214 -0.250
H 0.609 2.337 -2.895
H -1.798 1.289 -2.464
H 1.696 -1.619 -1.298
H -0.003 -1.357 1.219
C -2.138 1.782 0.323

Structure: O=C(O)[C@H]1[C@H](CCc2cncs2)CCCC[C@@H]1O